Bond strengths, computed (isolated molecules, 298.15 K, ±0.6 kcal/mol)

OCCC(Cl)c1ccc(C(F)(F)F)cc1:

bond: radicals formed, bond dissociation enthalpy (kcal/mol)
C-O: [OH] + [CH2]CC(Cl)c1ccc(C(F)(F)F)cc1, 95.1
C-C: [CH2]O + [CH2]C(Cl)c1ccc(C(F)(F)F)cc1, 87.7
C-C: [CH2]CO + FC(F)(F)c1ccc([CH]Cl)cc1, 78.0
C-Cl: OCC[CH]c1ccc(C(F)(F)F)cc1 + [Cl], 73.3
C-C: OCC[CH]Cl + FC(F)(F)c1cc[c]cc1, 101.3
C-C: OCCC(Cl)c1cc[c]cc1 + F[C](F)F, 110.7
C-F: OCCC(Cl)c1ccc([C](F)F)cc1 + [F], 119.0
O-H: [O]CCC(Cl)c1ccc(C(F)(F)F)cc1 + [H], 105.4
C-H: O[CH]CC(Cl)c1ccc(C(F)(F)F)cc1 + [H], 95.1
C-H: OC[CH]C(Cl)c1ccc(C(F)(F)F)cc1 + [H], 100.0
C-H: OCC[C](Cl)c1ccc(C(F)(F)F)cc1 + [H], 87.1
C-H: OCCC(Cl)c1[c]cc(C(F)(F)F)cc1 + [H], 113.6
C-H: OCCC(Cl)c1c[c]c(C(F)(F)F)cc1 + [H], 114.2

NC(=O)C=CC=Nc1cccs1:

C-N: [NH2] + O=[C]C=CC=Nc1cccs1, 98.3
C-C: N[C]=O + [CH]=CC=Nc1cccs1, 100.5
C-C: [CH]=CC(N)=O + [CH]=Nc1cccs1, 106.4
C-N: [N]=CC=CC(N)=O + [c]1cccs1, 98.2
N-H: [NH]C(=O)C=CC=Nc1cccs1 + [H], 111.2
C-H: NC(=O)[C]=CC=Nc1cccs1 + [H], 110.8
C-H: NC(=O)C=[C]C=Nc1cccs1 + [H], 97.7
C-H: NC(=O)C=C[C]=Nc1cccs1 + [H], 98.9
C-H: NC(=O)C=CC=Nc1[c]ccs1 + [H], 116.9
C-H: NC(=O)C=CC=Nc1c[c]cs1 + [H], 115.7
C-H: NC(=O)C=CC=Nc1cc[c]s1 + [H], 116.5